Bond dissociation enthalpies (calculated, isolated molecules, 298.15 K, machine-learned potential, ±0.02 eV):

**COC=CN(C)CBr**

bond: radicals formed | bond dissociation enthalpy (eV)
C-H: CO[C]=CN(C)CBr + [H] (hydrogen atom) | 4.688
C-H: COC=[C]N(C)CBr + [H] (hydrogen atom) | 4.582
C-H: [CH2]OC=CN(C)CBr + [H] (hydrogen atom) | 4.243
C-O: C[O] (methoxy radical) + [CH]=CN(C)CBr | 4.220
C-H: COC=CN(C)[CH]Br + [H] (hydrogen atom) | 4.205
C-N: [CH]=COC + C[N]CBr | 4.188
C-H: [CH2]N(C=COC)CBr + [H] (hydrogen atom) | 4.088
C-N: C[N]C=COC + [CH2]Br | 2.979
C-Br: [CH2]N(C)C=COC + [Br] (bromine atom) | 2.913
C-N: COC=C[N]CBr + [CH3] (methyl radical) | 2.859
C-O: [CH3] (methyl radical) + CN(C=C[O])CBr | 2.186

**CCCOC(=O)C(N)F**

N-H: CCCOC(=O)C([NH])F + [H] (hydrogen atom) | 4.588
C-H: [CH2]CCOC(=O)C(N)F + [H] (hydrogen atom) | 4.441
C-O: CCC[O] + NC(F)[C]=O | 4.375
C-H: C[CH]COC(=O)C(N)F + [H] (hydrogen atom) | 4.330
C-H: CC[CH]OC(=O)C(N)F + [H] (hydrogen atom) | 4.281
C-F: CCCOC(=O)[CH]N + [F] (fluorine atom) | 4.262
C-O: [CH2]CC + NC(F)C([O])=O | 4.026
C-C: [CH3] (methyl radical) + [CH2]COC(=O)C(N)F | 3.944
C-C: [CH2]C (ethyl radical) + [CH2]OC(=O)C(N)F | 3.906
C-C: CCCO[C]=O + N[CH]F | 3.892
C-N: CCCOC(=O)[CH]F + [NH2] (amino radical) | 3.850
C-H: CCCOC(=O)[C](N)F + [H] (hydrogen atom) | 3.840

**O=CCC#CC[N+](=O)[O-]**

C-C: [C]#CCC=O + [CH2][N+](=O)[O-] | 5.224
C-C: [CH2]C=O + [C]#CC[N+](=O)[O-] | 5.111
C-H: O=[C]CC#CC[N+](=O)[O-] + [H] (hydrogen atom) | 3.885
C-H: O=CCC#C[CH][N+](=O)[O-] + [H] (hydrogen atom) | 3.762
C-H: O=C[CH]C#CC[N+](=O)[O-] + [H] (hydrogen atom) | 3.630
C-C: [CH]=O (formyl radical) + [CH2]C#CC[N+](=O)[O-] | 3.075
C-N: [CH2]C#CCC=O + O=[N+][O-] | 1.956

**C=NCC(N)=O**

N-H: C=NCC([NH])=O + [H] (hydrogen atom) | 5.039
C-N: C=NC[C]=O + [NH2] (amino radical) | 4.438
C-H: [CH]=NCC(N)=O + [H] (hydrogen atom) | 4.270
C-H: C=N[CH]C(N)=O + [H] (hydrogen atom) | 3.626
C-C: [CH2]N=C + N[C]=O | 3.316
C-N: C=[N] + [CH2]C(N)=O | 3.101

**CC(=O)N(C)CC1CO1**

C-H: CC(=O)N(C)CC1[CH]O1 + [H] (hydrogen atom) | 4.495
C-H: CC(=O)N(C)C[C]1CO1 + [H] (hydrogen atom) | 4.458
C-H: [CH2]C(=O)N(C)CC1CO1 + [H] (hydrogen atom) | 4.281
C-H: [CH2]N(CC1CO1)C(C)=O + [H] (hydrogen atom) | 4.010
C-H: CC(=O)N(C)[CH]C1CO1 + [H] (hydrogen atom) | 3.984
C-N: C[C]=O (acetyl radical) + C[N]CC1CO1 | 3.961
C-N: CC(=O)[N]CC1CO1 + [CH3] (methyl radical) | 3.904
C-C: [CH2]N(C)C(C)=O + [CH]1CO1 | 3.831
C-N: C[N]C(C)=O + [CH2]C1CO1 | 3.808
C-C: [CH3] (methyl radical) + CN([C]=O)CC1CO1 | 3.746

**CP(C)CPCO**

O-H: CP(C)CPC[O] + [H] (hydrogen atom) | 4.295
C-H: [CH2]P(C)CPCO + [H] (hydrogen atom) | 4.242
C-H: CP(C)[CH]PCO + [H] (hydrogen atom) | 4.022
C-H: CP(C)CP[CH]O + [H] (hydrogen atom) | 3.864
C-O: [CH2]PCP(C)C + [OH] (hydroxyl radical) | 3.856
P-H: CP(C)C[P]CO + [H] (hydrogen atom) | 3.521
C-P: [CH3] (methyl radical) + C[P]CPCO | 3.248
C-P: [CH2]P(C)C + OC[PH] | 3.069
C-P: C[P]C + [CH2]PCO | 3.050
C-P: CP(C)C[PH] + [CH2]O | 2.954

**N#CCC(Cl)CCS**

C-C: [C]#N + [CH2]C(Cl)CCS | 5.169
C-H: N#CCC(Cl)[CH]CS + [H] (hydrogen atom) | 4.263
C-H: N#CC[C](Cl)CCS + [H] (hydrogen atom) | 4.247
C-H: N#CCC(Cl)C[CH]S + [H] (hydrogen atom) | 4.092
C-H: N#C[CH]C(Cl)CCS + [H] (hydrogen atom) | 4.069
C-C: N#CC[CH]Cl + [CH2]CS | 3.879
S-H: N#CCC(Cl)CC[S] + [H] (hydrogen atom) | 3.786
C-Cl: N#CC[CH]CCS + [Cl] (chlorine atom) | 3.708
C-C: [CH2]C(Cl)CC#N + [CH2]S | 3.661
C-C: [CH2]C#N + SCC[CH]Cl | 3.500
C-S: [CH2]CC(Cl)CC#N + [SH] (sulfanyl radical) | 3.262

**CC(C)CCCCO**

O-H: CC(C)CCCC[O] + [H] (hydrogen atom) | 4.534
C-H: [CH2]C(C)CCCCO + [H] (hydrogen atom) | 4.409
C-H: CC(C)CC[CH]CO + [H] (hydrogen atom) | 4.309
C-H: CC(C)[CH]CCCO + [H] (hydrogen atom) | 4.297
C-H: CC(C)C[CH]CCO + [H] (hydrogen atom) | 4.279
C-H: C[C](C)CCCCO + [H] (hydrogen atom) | 4.195
C-H: CC(C)CCC[CH]O + [H] (hydrogen atom) | 4.118
C-O: [CH2]CCCC(C)C + [OH] (hydroxyl radical) | 4.076
C-C: [CH2]CC(C)C + [CH2]CO | 3.856
C-C: [CH2]C(C)C + [CH2]CCO | 3.846
C-C: [CH3] (methyl radical) + C[CH]CCCCO | 3.816
C-C: C[CH]C (isopropyl radical) + [CH2]CCCO | 3.783
C-C: [CH2]CCC(C)C + [CH2]O | 3.738